Calculated conformers (isolated molecules, atoms numbered as in the SMILES, hydrogens last, ±0.1 kcal/mol):

N#Cc1ccc([C@H](Br)CCc2ccncc2)cc1:

| conformer | shape | ΔE (kcal/mol) |
| --- | --- | --- |
| 1 | C5-C6-C7-Br8 -120°; C6-C7-C9-C10 -174°; C7-C9-C10-C11 57°; C9-C10-C11-C12 -103° | 0.00 |
| 2 | C5-C6-C7-Br8 -111°; C6-C7-C9-C10 -59°; C7-C9-C10-C11 -57°; C9-C10-C11-C12 -64° | 0.16 |
| 3 | C5-C6-C7-Br8 -112°; C6-C7-C9-C10 -60°; C7-C9-C10-C11 81°; C9-C10-C11-C12 -115° | 0.71 |
| 4 | C5-C6-C7-Br8 -116°; C6-C7-C9-C10 -62°; C7-C9-C10-C11 180°; C9-C10-C11-C12 87° | 1.19 |

COc1cnc([C@H](C)c2c[nH]cn2)c(NO)c1:

| conformer | shape | ΔE (kcal/mol) |
| --- | --- | --- |
| 1 | C1-O2-C3-C4 179°; N5-C6-C7-C8 25°; C6-C7-C9-C10 109°; C6-C14-N15-O16 -170°; C14-N15-O16-H30 -124°; hydrogen bond N15-H···N13 2.01 Å | 0.00 |
| 2 | C1-O2-C3-C4 -1°; N5-C6-C7-C8 24°; C6-C7-C9-C10 108°; C6-C14-N15-O16 -170°; C14-N15-O16-H30 -122°; hydrogen bond N15-H···N13 2.00 Å | 0.01 |
| 3 | C1-O2-C3-C4 -180°; N5-C6-C7-C8 -120°; C6-C7-C9-C10 -107°; C6-C14-N15-O16 162°; C14-N15-O16-H30 125°; hydrogen bond N15-H···N13 1.93 Å | 1.33 |
| 4 | C1-O2-C3-C4 1°; N5-C6-C7-C8 -120°; C6-C7-C9-C10 -107°; C6-C14-N15-O16 163°; C14-N15-O16-H30 122°; hydrogen bond N15-H···N13 1.93 Å | 1.35 |
| 5 | C1-O2-C3-C4 1°; N5-C6-C7-C8 25°; C6-C7-C9-C10 109°; C6-C14-N15-O16 -168°; C14-N15-O16-H30 61°; hydrogen bond N15-H···N13 2.01 Å | 2.19 |

CSc1cccc2cc(CO)[nH]c12:

| conformer | shape | ΔE (kcal/mol) |
| --- | --- | --- |
| 1 | C1-S2-C3-C4 -94°; C8-C9-C10-O11 132°; C9-C10-O11-H23 -59° | 0.00 |
| 2 | C1-S2-C3-C4 -96°; C8-C9-C10-O11 144°; C9-C10-O11-H23 171° | 0.99 |
| 3 | C1-S2-C3-C4 -99°; C8-C9-C10-O11 -143°; C9-C10-O11-H23 -171° | 1.00 |
| 4 | C1-S2-C3-C4 -97°; C8-C9-C10-O11 -8°; C9-C10-O11-H23 174° | 3.12 |

O=S(=O)(N[C@H]1CCC[C@H]2CNCC[C@H]21)c1cccnc1:

| conformer | shape | ΔE (kcal/mol) |
| --- | --- | --- |
| 1 | O1-S2-N4-C5 -48°; S2-N4-C5-C6 146°; O1-S2-C15-C16 -169°; N4 on C5 equatorial; C10 on C9 equatorial; C13 on C14 axial; C8 on C9 axial; C5 on C14 equatorial | 0.00 |
| 2 | O1-S2-N4-C5 -177°; S2-N4-C5-C6 145°; O1-S2-C15-C16 -150°; N4 on C5 equatorial; C10 on C9 equatorial; C13 on C14 axial; C8 on C9 axial; C5 on C14 equatorial | 0.30 |
| 3 | O1-S2-N4-C5 163°; S2-N4-C5-C6 148°; O1-S2-C15-C16 -130°; N4 on C5 equatorial; C10 on C9 equatorial; C13 on C14 axial; C8 on C9 axial; C5 on C14 equatorial | 0.91 |
| 4 | O1-S2-N4-C5 161°; S2-N4-C5-C6 148°; O1-S2-C15-C16 -141°; N4 on C5 equatorial; C10 on C9 equatorial; C13 on C14 axial; C8 on C9 axial; C5 on C14 equatorial | 0.92 |
| 5 | O1-S2-N4-C5 -28°; S2-N4-C5-C6 90°; O1-S2-C15-C16 -1°; N4 on C5 equatorial; C10 on C9 equatorial; C13 on C14 axial; C8 on C9 axial; C5 on C14 equatorial | 0.93 |

O=S(=O)(N[C@H]1CCC[C@H]2CNCC[C@@H]21)c1cccnc1:

| conformer | shape | ΔE (kcal/mol) |
| --- | --- | --- |
| 1 | O1-S2-N4-C5 -175°; S2-N4-C5-C6 106°; O1-S2-C15-C16 -150°; N4 on C5 equatorial; C10 on C9 equatorial; C13 on C14 equatorial; C8 on C9 equatorial; C5 on C14 equatorial | 0.00 |
| 2 | O1-S2-N4-C5 -22°; S2-N4-C5-C6 -60°; O1-S2-C15-C16 -175°; N4 on C5 equatorial; C10 on C9 equatorial; C13 on C14 equatorial; C8 on C9 equatorial; C5 on C14 equatorial | 1.86 |
| 3 | O1-S2-N4-C5 -21°; S2-N4-C5-C6 -57°; O1-S2-C15-C16 -175°; N4 on C5 equatorial; C10 on C9 equatorial; C13 on C14 equatorial; C8 on C9 equatorial; C5 on C14 equatorial | 1.89 |
| 4 | O1-S2-N4-C5 -171°; S2-N4-C5-C6 -48°; O1-S2-C15-C16 -144°; N4 on C5 equatorial; C10 on C9 equatorial; C13 on C14 equatorial; C8 on C9 equatorial; C5 on C14 equatorial | 2.07 |
| 5 | O1-S2-N4-C5 -164°; S2-N4-C5-C6 87°; O1-S2-C15-C16 139° | 6.07 |

O=S(=O)(N[C@H]1CCC[C@@H]2CNCC[C@H]21)c1cccnc1:

| conformer | shape | ΔE (kcal/mol) |
| --- | --- | --- |
| 1 | O1-S2-N4-C5 -178°; S2-N4-C5-C6 106°; O1-S2-C15-C16 -28°; N4 on C5 axial; C10 on C9 equatorial; C13 on C14 equatorial; C8 on C9 equatorial; C5 on C14 equatorial | 0.00 |
| 2 | O1-S2-N4-C5 52°; S2-N4-C5-C6 103°; O1-S2-C15-C16 -17° | 7.10 |
| 3 | O1-S2-N4-C5 52°; S2-N4-C5-C6 105°; O1-S2-C15-C16 161° | 7.38 |
| 4 | O1-S2-N4-C5 -161°; S2-N4-C5-C6 96°; O1-S2-C15-C16 135° | 7.50 |
| 5 | O1-S2-N4-C5 -160°; S2-N4-C5-C6 93°; O1-S2-C15-C16 -30° | 7.62 |